Reaction thermochemistry, calculated (gas phase, 298.15 K, ±0.02 eV)

| reaction | type | heat of reaction (eV) |
| --- | --- | --- |
| O=C(Br)CC1CO1 + C → CC(=O)Br + CC1CO1 | exchange of groups with methane | 0.032 |
| O=C(Br)CC1CO1 + O → O=C(Br)CC(O)CO | opening of the epoxide with water | -1.083 |
| O=C(Br)CC1CO1 + ClCl → O=C(Br)CC1OC1Cl + Cl | chlorination of a saturated carbon | -1.311 |
| O=C(Br)CC1CO1 + ClCl → O=C(Br)CC1(Cl)CO1 + Cl | chlorination of a saturated carbon | -1.299 |
| O=Cc1nccnn1 + NO → ON=Cc1nccnn1 + O | oxime formation | -0.689 |
| O=Cc1nccnn1 + ClCl → O=Cc1nncc(Cl)n1 + Cl | chlorination of the aromatic ring | -1.288 |
| O=Cc1nccnn1 + [H][H] → OCc1nccnn1 | hydrogenation of the C=O bond | -0.993 |
| O=Cc1nccnn1 + ClCl → O=Cc1ncc(Cl)nn1 + Cl | chlorination of the aromatic ring | -1.218 |
| C#CCC=C(C)CC#N + C=CC=C → C#CCC1CC=CCC1(C)CC#N | Diels-Alder reaction with 1,3-butadiene | -1.773 |
| C#CCC=C(C)CC#N + Cl → C#CCC(Cl)C(C)CC#N | addition of hydrogen chloride to the C=C bond | -0.711 |
| C#CCC=C(C)CC#N + O → C#CCC(O)C(C)CC#N | addition of water to the C=C bond | -0.573 |
| C#CCC=C(C)CC#N + [H][H] → C#CCCC(C)CC#N | hydrogenation of the C=C bond | -1.331 |
| C#CC1CCNCC1 + C → C#C + CC1CCNCC1 | exchange of groups with methane | 0.270 |
| C#CC1CCNCC1 + ClCl → C#CC1(Cl)CCNCC1 + Cl | chlorination of a saturated carbon | -1.285 |
| C#CC1CCNCC1 + ClCl → C#CC1CCNCC1Cl + Cl | chlorination of a saturated carbon | -1.340 |
| C#CC1CCNCC1 + [H][H] → C=CC1CCNCC1 | hydrogenation of the C#C bond to C=C | -1.757 |
| CC(=S)C1CO1 + O → CC(=S)C(O)CO | opening of the epoxide with water | -1.064 |
| CC(=S)C1CO1 + ClCl → S=C(CCl)C1CO1 + Cl | chlorination of a saturated carbon | -1.057 |
| CC(=S)C1CO1 + ClCl → CC(=S)C1OC1Cl + Cl | chlorination of a saturated carbon | -1.284 |
| CC(=S)C1CO1 + C → CC + S=CC1CO1 | exchange of groups with methane | 0.364 |
| Nc1cscc1Cl + O[N+](=O)[O-] → Nc1c(Cl)csc1[N+](=O)[O-] + O | nitration of the aromatic ring with nitric acid | -1.392 |
| Nc1cscc1Cl + ClCl → Nc1csc(Cl)c1Cl + Cl | chlorination of the aromatic ring | -1.071 |
| Nc1cscc1Cl + ClCl → Nc1c(Cl)csc1Cl + Cl | chlorination of the aromatic ring | -1.144 |
| Nc1cscc1Cl + O[N+](=O)[O-] → Nc1csc([N+](=O)[O-])c1Cl + O | nitration of the aromatic ring with nitric acid | -0.994 |
| CC(=O)OCOCO + ClCl → O=C(CCl)OCOCO + Cl | chlorination of a saturated carbon | -0.895 |
| CC(=O)OCOCO + O → CC(=O)O + OCOCO | hydrolysis of the C(=O)-O bond | 0.128 |
| CC(=O)OCOCO + C → CC + O=COCOCO | exchange of groups with methane | 0.456 |
| CC(=O)OCOCO → CC(=O)OCOC=O + [H][H] | loss of hydrogen from the alcohol | 0.348 |
| C#CCC(C)C[N+](=O)[O-] + C → C#CCC(C)C + C[N+](=O)[O-] | exchange of groups with methane | 0.199 |
| C#CCC(C)C[N+](=O)[O-] + ClCl → C#CCC(CCl)C[N+](=O)[O-] + Cl | chlorination of a saturated carbon | -1.182 |
| C#CCC(C)C[N+](=O)[O-] + 3 [H][H] → C#CCC(C)CN + 2 O | reduction of the nitro group with hydrogen | -4.453 |
| C#CCC(C)C[N+](=O)[O-] + [H][H] → C=CCC(C)C[N+](=O)[O-] | hydrogenation of the C#C bond to C=C | -1.745 |